# Conformers, calculated (isolated molecules, atoms numbered as in the SMILES, hydrogens last, ±0.1 kcal/mol)

## COC/N=C(\CC=O)OC

| conformer | shape | relative energy (kcal/mol) |
| --- | --- | --- |
| 1 | C1-O2-C3-N4 -70°; O2-C3-N4-C5 -55°; N4-C5-C6-C7 90°; C5-C6-C7-O8 12°; N4-C5-O9-C10 -3° | 0.00 |
| 2 | C1-O2-C3-N4 -175°; O2-C3-N4-C5 60°; N4-C5-C6-C7 -81°; C5-C6-C7-O8 160°; N4-C5-O9-C10 0° | 1.10 |
| 3 | C1-O2-C3-N4 72°; O2-C3-N4-C5 59°; N4-C5-C6-C7 -85°; C5-C6-C7-O8 172°; N4-C5-O9-C10 -1° | 1.12 |
| 4 | C1-O2-C3-N4 -68°; O2-C3-N4-C5 -74°; N4-C5-C6-C7 -99°; C5-C6-C7-O8 126°; N4-C5-O9-C10 2° | 1.54 |
| 5 | C1-O2-C3-N4 67°; O2-C3-N4-C5 155°; N4-C5-C6-C7 76°; C5-C6-C7-O8 -5°; N4-C5-O9-C10 -1° | 1.59 |

## COC/N=C(/CCF)OC

| conformer | shape | relative energy (kcal/mol) |
| --- | --- | --- |
| 1 | C1-O2-C3-N4 65°; O2-C3-N4-C5 176°; N4-C5-C6-C7 1°; C5-C6-C7-F8 -180°; N4-C5-O9-C10 -179° | 0.00 |
| 2 | C1-O2-C3-N4 66°; O2-C3-N4-C5 175°; N4-C5-C6-C7 81°; C5-C6-C7-F8 66°; N4-C5-O9-C10 180° | 1.12 |
| 3 | C1-O2-C3-N4 66°; O2-C3-N4-C5 178°; N4-C5-C6-C7 -78°; C5-C6-C7-F8 -65°; N4-C5-O9-C10 178° | 1.16 |
| 4 | C1-O2-C3-N4 -178°; O2-C3-N4-C5 -179°; N4-C5-C6-C7 0°; C5-C6-C7-F8 179°; N4-C5-O9-C10 180° | 1.76 |
| 5 | C1-O2-C3-N4 65°; O2-C3-N4-C5 172°; N4-C5-C6-C7 -93°; C5-C6-C7-F8 -177°; N4-C5-O9-C10 -168° | 1.99 |

## COC/N=C(\CCF)OC

| conformer | shape | relative energy (kcal/mol) |
| --- | --- | --- |
| 1 | C1-O2-C3-N4 67°; O2-C3-N4-C5 73°; N4-C5-C6-C7 107°; C5-C6-C7-F8 -64°; N4-C5-O9-C10 -2° | 0.00 |
| 2 | C1-O2-C3-N4 70°; O2-C3-N4-C5 64°; N4-C5-C6-C7 -102°; C5-C6-C7-F8 -176°; N4-C5-O9-C10 0° | 0.06 |
| 3 | C1-O2-C3-N4 -67°; O2-C3-N4-C5 -177°; N4-C5-C6-C7 -104°; C5-C6-C7-F8 63°; N4-C5-O9-C10 1° | 0.29 |
| 4 | C1-O2-C3-N4 -177°; O2-C3-N4-C5 -63°; N4-C5-C6-C7 103°; C5-C6-C7-F8 178°; N4-C5-O9-C10 -1° | 0.64 |

## COC/N=C(/C[S@@](C)=O)OC

| conformer | shape | relative energy (kcal/mol) |
| --- | --- | --- |
| 1 | C1-O2-C3-N4 67°; O2-C3-N4-C5 174°; N4-C5-C6-S7 93°; C5-C6-S7-C8 -55°; N4-C5-O10-C11 178° | 0.00 |
| 2 | C1-O2-C3-N4 -66°; O2-C3-N4-C5 -179°; N4-C5-C6-S7 91°; C5-C6-S7-C8 -58°; N4-C5-O10-C11 -179° | 0.08 |
| 3 | C1-O2-C3-N4 -67°; O2-C3-N4-C5 -174°; N4-C5-C6-S7 -96°; C5-C6-S7-C8 78°; N4-C5-O10-C11 -179° | 1.13 |
| 4 | C1-O2-C3-N4 66°; O2-C3-N4-C5 176°; N4-C5-C6-S7 -95°; C5-C6-S7-C8 78°; N4-C5-O10-C11 -178° | 1.37 |
| 5 | C1-O2-C3-N4 -179°; O2-C3-N4-C5 -179°; N4-C5-C6-S7 92°; C5-C6-S7-C8 -57°; N4-C5-O10-C11 179° | 1.67 |

## COC/N=C(\CSC)OC

| conformer | shape | relative energy (kcal/mol) |
| --- | --- | --- |
| 1 | C1-O2-C3-N4 67°; O2-C3-N4-C5 70°; N4-C5-C6-S7 83°; C5-C6-S7-C8 64°; N4-C5-O9-C10 -1° | 0.00 |
| 2 | C1-O2-C3-N4 66°; O2-C3-N4-C5 169°; N4-C5-C6-S7 78°; C5-C6-S7-C8 63°; N4-C5-O9-C10 0° | 0.03 |
| 3 | C1-O2-C3-N4 68°; O2-C3-N4-C5 69°; N4-C5-C6-S7 110°; C5-C6-S7-C8 -67°; N4-C5-O9-C10 -3° | 0.88 |
| 4 | C1-O2-C3-N4 65°; O2-C3-N4-C5 173°; N4-C5-C6-S7 109°; C5-C6-S7-C8 -63°; N4-C5-O9-C10 -1° | 1.21 |
| 5 | C1-O2-C3-N4 67°; O2-C3-N4-C5 75°; N4-C5-C6-S7 86°; C5-C6-S7-C8 -178°; N4-C5-O9-C10 -2° | 1.27 |

## COC/N=C(/Cc1ccc(C)cc1)OC

| conformer | shape | relative energy (kcal/mol) |
| --- | --- | --- |
| 1 | C1-O2-C3-N4 -67°; O2-C3-N4-C5 -174°; N4-C5-C6-C7 -105°; C5-C6-C7-C8 42°; N4-C5-O14-C15 -176° | 0.00 |
| 2 | C1-O2-C3-N4 -66°; O2-C3-N4-C5 -174°; N4-C5-C6-C7 106°; C5-C6-C7-C8 -39°; N4-C5-O14-C15 172° | 0.02 |
| 3 | C1-O2-C3-N4 -66°; O2-C3-N4-C5 -174°; N4-C5-C6-C7 105°; C5-C6-C7-C8 -41°; N4-C5-O14-C15 173° | 0.03 |
| 4 | C1-O2-C3-N4 66°; O2-C3-N4-C5 176°; N4-C5-C6-C7 -105°; C5-C6-C7-C8 42°; N4-C5-O14-C15 -174° | 0.03 |
| 5 | C1-O2-C3-N4 -66°; O2-C3-N4-C5 -176°; N4-C5-C6-C7 105°; C5-C6-C7-C8 140°; N4-C5-O14-C15 175° | 0.04 |